# Reaction thermochemistry (calculated, gas phase, 298.15 K, ±3 kJ/mol)

reaction: type | ΔH (kJ/mol)
CC(O)C(=O)OCC#N → C=CC(=O)OCC#N + O: loss of water | 46.3
CC(O)C(=O)OCC#N + O → CC(O)C(=O)O + N#CCO: hydrolysis of the C(=O)-O bond | 7.5
CC(O)C(=O)OCC#N + ClCl → CC(O)(Cl)C(=O)OCC#N + Cl: chlorination of a saturated carbon | -131.7
CC(O)C(=O)OCC#N + ClCl → CC(O)C(=O)OC(Cl)C#N + Cl: chlorination of a saturated carbon | -99.8
CC(O)C(=O)OCC#N → CC(=O)C(=O)OCC#N + [H][H]: loss of hydrogen from the alcohol | 90.0
CC(O)C(=O)OCC#N + C → C#N + CCOC(=O)C(C)O: exchange of groups with methane | 5.7
CC(O)C(=O)OCC#N + C → CC(C)O + N#CCOC=O: exchange of groups with methane | 37.2
CC(O)C(=O)OCC#N + O → CC(O)C(=O)OCC(N)=O: addition of water to the C≡N bond | -94.2
C=CC(N=C=O)C1CC1 + Cl → CC(Cl)C(N=C=O)C1CC1: addition of hydrogen chloride to the C=C bond | -72.8
C=CC(N=C=O)C1CC1 + Br → O=C=NC(CCBr)C1CC1: addition of hydrogen bromide to the C=C bond | -78.6
C=CC(N=C=O)C1CC1 + [H][H] → C=CC(CCC)N=C=O: opening of the three-membered ring with hydrogen | -149.3
C=CC(N=C=O)C1CC1 + BrBr → O=C=NC(C(Br)CBr)C1CC1: addition of bromine to the C=C bond | -126.6
C=CC(N=C=O)C1CC1 + ClCl → C=CC(N=C=O)C1CC1Cl + Cl: chlorination of a saturated carbon | -113.9
C=CC(N=C=O)C1CC1 + O → CC(O)C(N=C=O)C1CC1: addition of water to the C=C bond | -60.8
C=CC(N=C=O)C1CC1 + C=CC=C → O=C=NC(C1CC=CCC1)C1CC1: Diels-Alder reaction with 1,3-butadiene | -170.3
C=CC(N=C=O)C1CC1 + Cl → O=C=NC(CCCl)C1CC1: addition of hydrogen chloride to the C=C bond | -66.6
C#CCCON=O + C → C#CCC + CON=O: exchange of groups with methane | 21.4
C#CCCON=O + ClCl → C#CC(Cl)CON=O + Cl: chlorination of a saturated carbon | -107.5
C#CCCON=O + [H][H] → C=CCCON=O: hydrogenation of the C#C bond to C=C | -168.5
C#CCCON=O + C → C#CC + CCON=O: exchange of groups with methane | 4.9
C#CCCON=O + O → C#CCCO + O=NO: hydrolysis of the nitrite | 17.5
C#CCCON=O + ClCl → C#CCC(Cl)ON=O + Cl: chlorination of a saturated carbon | -126.3